## Reaction energies, computed (gas phase, 298.15 K, from a machine-learned potential, ±3 kJ/mol)

reaction: type | heat of reaction (kJ/mol)
- CN(C)c1ncccc1CN + chlorine, ClCl = CN(CCl)c1ncccc1CN + hydrogen chloride, Cl: chlorination of a saturated carbon | -139
- CN(C)c1ncccc1CN + nitric acid, O[N+](=O)[O-] = CN(C)c1ncc([N+](=O)[O-])cc1CN + water, O: nitration of the aromatic ring with nitric acid | -128
- CN(C)c1ncccc1CN + chlorine, ClCl = CN(C)c1ncccc1C(N)Cl + hydrogen chloride, Cl: chlorination of a saturated carbon | -142
- CN(C)c1ncccc1CN + chlorine, ClCl = CN(C)c1nccc(Cl)c1CN + hydrogen chloride, Cl: chlorination of the aromatic ring | -127
- CN(C)c1ncccc1CN + methane, C = methylamine, CN + Cc1cccnc1N(C)C: exchange of groups with methane | 17
- CN(C)c1ncccc1CN + nitric acid, O[N+](=O)[O-] = CN(C)c1nccc([N+](=O)[O-])c1CN + water, O: nitration of the aromatic ring with nitric acid | -117
- CN(C)c1ncccc1CN + chlorine, ClCl = CN(C)c1nc(Cl)ccc1CN + hydrogen chloride, Cl: chlorination of the aromatic ring | -132
- Oc1cc(F)ccn1 + chlorine, ClCl = Oc1cc(F)cc(Cl)n1 + hydrogen chloride, Cl: chlorination of the aromatic ring | -124
- Oc1cc(F)ccn1 + nitric acid, O[N+](=O)[O-] = O=[N+]([O-])c1cc(F)cc(O)n1 + water, O: nitration of the aromatic ring with nitric acid | -113
- Oc1cc(F)ccn1 + nitric acid, O[N+](=O)[O-] = O=[N+]([O-])c1cnc(O)cc1F + water, O: nitration of the aromatic ring with nitric acid | -91
- Oc1cc(F)ccn1 + chlorine, ClCl = Oc1nccc(F)c1Cl + hydrogen chloride, Cl: chlorination of the aromatic ring | -101
- C#Cc1ccc2cccc(Br)c2c1 + chlorine, ClCl = C#Cc1ccc2c(Cl)ccc(Br)c2c1 + hydrogen chloride, Cl: chlorination of the aromatic ring | -119
- C#Cc1ccc2cccc(Br)c2c1 + nitric acid, O[N+](=O)[O-] = C#Cc1ccc2c([N+](=O)[O-])ccc(Br)c2c1 + water, O: nitration of the aromatic ring with nitric acid | -106
- C#Cc1ccc2cccc(Br)c2c1 + hydrogen chloride, Cl = C#Cc1ccc2cccc(Cl)c2c1 + hydrogen bromide, Br: exchange of bromine for chlorine | 4
- C#Cc1ccc2cccc(Br)c2c1 + hydrogen, [H][H] = C=Cc1ccc2cccc(Br)c2c1: hydrogenation of the C#C bond to C=C | -174
- C#Cc1ccc2cccc(Br)c2c1 + chlorine, ClCl = C#Cc1ccc2cc(Cl)cc(Br)c2c1 + hydrogen chloride, Cl: chlorination of the aromatic ring | -120
- C#Cc1ccc2cccc(Br)c2c1 + methane, C = acetylene, C#C + Cc1ccc2cccc(Br)c2c1: exchange of groups with methane | 31
- C#Cc1ccc2cccc(Br)c2c1 + nitric acid, O[N+](=O)[O-] = C#Cc1ccc2cccc(Br)c2c1[N+](=O)[O-] + water, O: nitration of the aromatic ring with nitric acid | -74
- CC(C)CC(=O)N(C)CN + chlorine, ClCl = CC(C)CC(=O)N(C)C(N)Cl + hydrogen chloride, Cl: chlorination of a saturated carbon | -140
- CC(C)CC(=O)N(C)CN + water, O = CC(C)CC(=O)O + CNCN: hydrolysis of the C(=O)-N bond | 24
- CC(C)CC(=O)N(C)CN + chlorine, ClCl = CC(C)C(Cl)C(=O)N(C)CN + hydrogen chloride, Cl: chlorination of a saturated carbon | -116
- CC(C)CC(=O)N(C)CN + methane, C = ethane, CC + CCCC(=O)N(C)CN: exchange of groups with methane | 19
- CC(C)CC(=O)N(C)CN + methane, C = CC(=O)N(C)CN + isobutane, CC(C)C: exchange of groups with methane | 10
- C=CCOC(=O)c1cccc(CO)c1 + hydrogen bromide, Br = O=C(OCCCBr)c1cccc(CO)c1: addition of hydrogen bromide to the C=C bond | -77
- C=CCOC(=O)c1cccc(CO)c1 + 1,3-butadiene, C=CC=C = O=C(OCC1CC=CCC1)c1cccc(CO)c1: Diels-Alder reaction with 1,3-butadiene | -173
- C=CCOC(=O)c1cccc(CO)c1 + nitric acid, O[N+](=O)[O-] = C=CCOC(=O)c1cc(CO)ccc1[N+](=O)[O-] + water, O: nitration of the aromatic ring with nitric acid | -100
- C=CCOC(=O)c1cccc(CO)c1 + hydrogen chloride, Cl = CC(Cl)COC(=O)c1cccc(CO)c1: addition of hydrogen chloride to the C=C bond | -76
- C=CCOC(=O)c1cccc(CO)c1 + chlorine, ClCl = C=CCOC(=O)c1ccc(Cl)c(CO)c1 + hydrogen chloride, Cl: chlorination of the aromatic ring | -124
- C=CCOC(=O)c1cccc(CO)c1 + water, O = O=C(OCCCO)c1cccc(CO)c1: addition of water to the C=C bond | -42
- C=CCOC(=O)c1cccc(CO)c1 + methane, C = C=CCOC(=O)c1cccc(C)c1 + methanol, CO: exchange of groups with methane | 19
- C=CCOC(=O)c1cccc(CO)c1 + hydrogen chloride, Cl = O=C(OCCCCl)c1cccc(CO)c1: addition of hydrogen chloride to the C=C bond | -68
- CC(C)C(Cc1ccc(N)cc1)=NO + chlorine, ClCl = CC(C)(Cl)C(Cc1ccc(N)cc1)=NO + hydrogen chloride, Cl: chlorination of a saturated carbon | -133
- CC(C)C(Cc1ccc(N)cc1)=NO + hydrogen, [H][H] = CC(C)C(Cc1ccc(N)cc1)NO: hydrogenation of the C=N bond | -52
- CC(C)C(Cc1ccc(N)cc1)=NO + nitric acid, O[N+](=O)[O-] = CC(C)C(Cc1ccc(N)c([N+](=O)[O-])c1)=NO + water, O: nitration of the aromatic ring with nitric acid | -138
- CC(C)C(Cc1ccc(N)cc1)=NO + chlorine, ClCl = CC(C)C(Cc1ccc(N)cc1Cl)=NO + hydrogen chloride, Cl: chlorination of the aromatic ring | -124
- CC(C)C(Cc1ccc(N)cc1)=NO + methane, C = isobutane, CC(C)C + Nc1ccc(CC=NO)cc1: exchange of groups with methane | 27
- CC(C)C(Cc1ccc(N)cc1)=NO + chlorine, ClCl = CC(CCl)C(Cc1ccc(N)cc1)=NO + hydrogen chloride, Cl: chlorination of a saturated carbon | -119
- CC(C)C(Cc1ccc(N)cc1)=NO + nitric acid, O[N+](=O)[O-] = CC(C)C(Cc1ccc(N)cc1[N+](=O)[O-])=NO + water, O: nitration of the aromatic ring with nitric acid | -120
- CC(C)C(Cc1ccc(N)cc1)=NO + methane, C = CC(Cc1ccc(N)cc1)=NO + propane, CCC: exchange of groups with methane | 11
- COC1CC(OC(C)=O)C(=O)O1 + methane, C = ethane, CC + COC1CC(OC=O)C(=O)O1: exchange of groups with methane | 43
- COC1CC(OC(C)=O)C(=O)O1 + chlorine, ClCl = COC1CC(OC(=O)CCl)C(=O)O1 + hydrogen chloride, Cl: chlorination of a saturated carbon | -95
- COC1CC(OC(C)=O)C(=O)O1 + water, O = acetic acid, CC(=O)O + COC1CC(O)C(=O)O1: hydrolysis of the C(=O)-O bond | 2
- COC1CC(OC(C)=O)C(=O)O1 + chlorine, ClCl = CC(=O)OC1CC(OCCl)OC1=O + hydrogen chloride, Cl: chlorination of a saturated carbon | -129